Tautomers, computed (gas phase, 298.15 K, from a machine-learned potential, ±0.04 eV)

tautomer A: tautomer B | ΔH (A to B) (eV) | ΔG (A to B) (eV) | B at equilibrium (%)
O=C(N=c1s[nH]nc1C(F)(F)F)c1nccc2nccnc12: O=C(Nc1snnc1C(F)(F)F)c1nccc2nccnc12 | -0.573 | -0.576 | >99
OC(=Nc1snnc1C(F)(F)F)c1nccc2nccnc12: O=C(Nc1snnc1C(F)(F)F)c1nccc2nccnc12 | -0.501 | -0.491 | >99